Effects of one substituent (calculated, isolated molecules, 298.15 K, ±0.02 eV)

Bond dissociation enthalpy

substituent: molecule | product | bond dissociation enthalpy (eV)
methyl: C#Cc1ccc2ccc(C)cc2n1 | C#Cc1[c]cc2ccc(C)cc2n1 + [H] | 4.945
carbamoyl: C#Cc1ccc2ccc(C(N)=O)cc2n1 | C#Cc1[c]cc2ccc(C(N)=O)cc2n1 + [H] | 4.949
formyl: C#Cc1ccc2ccc(C=O)cc2n1 | C#Cc1[c]cc2ccc(C=O)cc2n1 + [H] | 4.950
methylthio: C#Cc1ccc2ccc(SC)cc2n1 | C#Cc1[c]cc2ccc(SC)cc2n1 + [H] | 4.950
hydroxy: C#Cc1ccc2ccc(O)cc2n1 | C#Cc1[c]cc2ccc(O)cc2n1 + [H] | 4.956

Oxime formation with NO

substituent: molecule | product | reaction enthalpy (eV)
tert-butyl: CC(C)(C)CC(Br)C=O | CC(C)(C)CC(Br)C=NO + O | -0.595
silyl: O=CC(Br)C[SiH3] | ON=CC(Br)C[SiH3] + O | -0.594
4-(trifluoromethyl)phenyl: O=CC(Br)Cc1ccc(C(F)(F)F)cc1 | ON=CC(Br)Cc1ccc(C(F)(F)F)cc1 + O | -0.588
4-chlorophenyl: O=CC(Br)Cc1ccc(Cl)cc1 | ON=CC(Br)Cc1ccc(Cl)cc1 + O | -0.587
H: CC(Br)C=O | CC(Br)C=NO + O | -0.581

Proton affinity

substituent: molecule | product | proton affinity (eV)
H: N#CC(O)CS | [NH+]#CC(O)CS | 7.989
propynyl: CC#CC(O)(C#N)CS | CC#CC(O)(C#[NH+])CS | 8.163
methylthio: CSC(O)(C#N)CS | CSC(O)(C#[NH+])CS | 8.163
cyclobutyl: N#CC(O)(CS)C1CCC1 | [NH+]#CC(O)(CS)C1CCC1 | 8.230
4-methylphenyl: Cc1ccc(C(O)(C#N)CS)cc1 | Cc1ccc(C(O)(C#[NH+])CS)cc1 | 8.310